**Tautomeric equilibria, computed (gas phase, 298.15 K, ±1.5 to 4 kJ/mol)**

tautomer A: tautomer B; ΔH (A to B) (kJ/mol); ΔG (A to B) (kJ/mol); B at equilibrium (%)
[O-][N+](O)=C1NCCO1: O=[N+]([O-])C1NCCO1; -69.0; -66.3; >99
O=NCC1SC1=[N+]([O-])O: O=[N+]([O-])C1SC1C=NO; -171.2; -165.8; >99
[O-][N+](O)=C1SC1C=NO: O=[N+]([O-])C1SC1C=NO; -102.1; -98.8; >99
O=NCC1SC1[N+](=O)[O-]: O=[N+]([O-])C1SC1C=NO; -67.4; -67.0; >99
[O-][N+](O)=C1SCC1O: O=[N+]([O-])C1SCC1O; -52.9; -48.7; >99
[O-][N+](O)=COc1c(C(F)(F)F)nsc1Br: O=[N+]([O-])COc1c(C(F)(F)F)nsc1Br; -56.9; -54.9; >99
[O-][N+](O)=Cc1ccnc2nccc(Oc3ncsn3)c12: O=[N+]([O-])Cc1ccnc2nccc(Oc3ncsn3)c12; -38.9; -38.1; >99